## Reaction energies (calculated, isolated molecules, 298.15 K, machine-learned potential, ±2 kJ/mol)

reaction: ΔH (kJ/mol) | ΔG (kJ/mol)
CS(=O)(=O)CC=CS + hydrogen chloride (Cl) ⇌ CS(=O)(=O)CCC(S)Cl: -46 | 3